Bonds broken and formed, computed (isolated molecules, 298.15 K, bond dissociation enthalpies in kJ/mol, from a machine-learned potential, ±3 kJ/mol)

O=C(NCBr)c1cccc(C(F)(F)F)c1 + N -> NNCBr + O=Cc1cccc(C(F)(F)F)c1: ΔH 178 kJ/mol
  broken: N-C in O=C(NCBr)c1cccc(C(F)(F)F)c1 403, N-H in N 449
  formed: N-N in NNCBr 292, C-H in O=Cc1cccc(C(F)(F)F)c1 382

O=C(NCC(F)(F)F)c1cccc(C2CC2)c1 + CCl -> CC1CC1 + O=C(NCC(F)(F)F)c1cccc(Cl)c1: ΔH 8 kJ/mol
  broken: C-C in O=C(NCC(F)(F)F)c1cccc(C2CC2)c1 474, C-Cl in CCl 350
  formed: C-C in CC1CC1 412, C-Cl in O=C(NCC(F)(F)F)c1cccc(Cl)c1 404

O=C(NCC(F)(F)F)c1cccc(CO)c1 + CCl -> CC(=O)NCC(F)(F)F + OCc1cccc(Cl)c1: ΔH -2 kJ/mol
  broken: C-C in O=C(NCC(F)(F)F)c1cccc(CO)c1 428, C-Cl in CCl 350
  formed: C-C in CC(=O)NCC(F)(F)F 375, C-Cl in OCc1cccc(Cl)c1 405

O=C(NCC1CC1)c1cccc(Br)c1 + F -> O=C(NCC1CC1)c1cccc(F)c1 + Br: ΔH 19 kJ/mol
  broken: C-Br in O=C(NCC1CC1)c1cccc(Br)c1 343, F-H in F 570
  formed: C-F in O=C(NCC1CC1)c1cccc(F)c1 529, Br-H in Br 365